Conformers of CC[C@@H](c1ccncn1)[C@H](CC[P@@](C)c1ccccc1)OC, computed (isolated molecules, atoms numbered as in the SMILES, hydrogens last, from a machine-learned potential, ±0.4 kJ/mol)

| conformer | shape | relative energy (kJ/mol) |
| --- | --- | --- |
| 1 | C1-C2-C3-C4 65°; C2-C3-C4-C5 -152°; C2-C3-C10-C11 -75°; C3-C10-C11-C12 171°; C10-C11-C12-P13 -57° | 0.0 |
| 2 | C1-C2-C3-C4 64°; C2-C3-C4-C5 -126°; C2-C3-C10-C11 -178°; C3-C10-C11-C12 91°; C10-C11-C12-P13 169° | 3.2 |
| 3 | C1-C2-C3-C4 66°; C2-C3-C4-C5 48°; C2-C3-C10-C11 -59°; C3-C10-C11-C12 177°; C10-C11-C12-P13 179° | 3.4 |
| 4 | C1-C2-C3-C4 -70°; C2-C3-C4-C5 88°; C2-C3-C10-C11 173°; C3-C10-C11-C12 178°; C10-C11-C12-P13 -55° | 6.4 |
| 5 | C1-C2-C3-C4 59°; C2-C3-C4-C5 44°; C2-C3-C10-C11 63°; C3-C10-C11-C12 60°; C10-C11-C12-P13 170° | 9.0 |